Vibrations (computed, gas phase, harmonic)

CN(C)c1cccc(O)n1, C7H10N2O:

Harmonic vibrations (cm^-1): 72, 120, 124, 164, 216, 247, 272, 384, 418, 454, 510, 516, 556, 584, 695, 720, 737, 796, 842, 918, 992, 995, 1034, 1088, 1103, 1134, 1157, 1172, 1197, 1250, 1296, 1317, 1357, 1418, 1446, 1474, 1489, 1492, 1502, 1515, 1527, 1557, 1632, 1666, 2995, 3004, 3090, 3108, 3142, 3165, 3191, 3234, 3241, 3794
Zero-point energy: 437.4 kJ/mol
Entropy at 298.15 K (vibrations below 60 cm^-1 counted as 60): 399.4 J/(mol K)
Rotational constants (GHz): 2.494, 1.035, 0.740

CCc1nc(C(C)=O)cs1, C7H9NOS:

Harmonic vibrations (cm^-1): 16, 55, 116, 126, 152, 185, 223, 322, 338, 349, 476, 515, 566, 611, 634, 668, 697, 798, 802, 867, 924, 972, 991, 1045, 1062, 1087, 1108, 1196, 1245, 1302, 1354, 1365, 1397, 1413, 1466, 1475, 1488, 1504, 1510, 1527, 1542, 1750, 3045, 3055, 3059, 3106, 3126, 3126, 3134, 3171, 3268
Zero-point energy: 390.8 kJ/mol
Entropy at 298.15 K (vibrations below 60 cm^-1 counted as 60): 425.6 J/(mol K)
Rotational constants (GHz): 2.105, 0.745, 0.580

C=CCN[C@H](CC=C)C(=O)O, C8H13NO2:

Harmonic vibrations (cm^-1): 44, 58, 79, 88, 101, 154, 161, 190, 281, 296, 348, 414, 445, 501, 574, 607, 638, 699, 739, 803, 862, 886, 920, 938, 944, 948, 960, 1009, 1023, 1026, 1043, 1070, 1117, 1165, 1187, 1226, 1254, 1284, 1288, 1324, 1325, 1357, 1368, 1400, 1427, 1456, 1458, 1489, 1495, 1509, 1692, 1697, 1843, 2974, 3010, 3037, 3045, 3102, 3141, 3149, 3156, 3167, 3238, 3249, 3504, 3522
Zero-point energy: 535.4 kJ/mol
Entropy at 298.15 K (vibrations below 60 cm^-1 counted as 60): 458.7 J/(mol K)
Rotational constants (GHz): 1.069, 0.877, 0.549

CC(=O)Nc1nnncc1S(C)(=O)=O, C6H8N4O3S:

Harmonic vibrations (cm^-1): 35, 51, 84, 97, 130, 173, 206, 213, 225, 271, 281, 303, 346, 388, 398, 467, 518, 550, 561, 577, 600, 687, 748, 764, 790, 817, 833, 960, 978, 982, 983, 1004, 1030, 1065, 1079, 1145, 1186, 1256, 1299, 1320, 1357, 1380, 1418, 1432, 1457, 1460, 1462, 1476, 1483, 1592, 1607, 1784, 3056, 3072, 3151, 3161, 3176, 3180, 3210, 3503
Zero-point energy: 411.6 kJ/mol
Entropy at 298.15 K (vibrations below 60 cm^-1 counted as 60): 481.4 J/(mol K)
Rotational constants (GHz): 0.855, 0.542, 0.361

CS(=O)(=O)CC(=S)CCO, C5H10O3S2:

Harmonic vibrations (cm^-1): 68, 90, 130, 138, 159, 219, 228, 248, 273, 350, 357, 386, 447, 479, 520, 540, 575, 704, 734, 782, 869, 899, 971, 989, 992, 1031, 1096, 1110, 1149, 1178, 1214, 1244, 1265, 1326, 1359, 1370, 1384, 1399, 1442, 1446, 1458, 1472, 1480, 1518, 3028, 3048, 3052, 3056, 3098, 3118, 3144, 3164, 3174, 3761
Zero-point energy: 411.1 kJ/mol
Entropy at 298.15 K (vibrations below 60 cm^-1 counted as 60): 434.6 J/(mol K)
Rotational constants (GHz): 1.407, 0.788, 0.642